# Calculated conformers (gas phase, atoms numbered as in the SMILES, hydrogens last, from a machine-learned potential, ±0.1 kcal/mol)

## O=C=C(CC1CCC1)C(F)(F)F

conformer: shape | ΔE (kcal/mol)
1: C2-C3-C4-C5 -3°; C3-C4-C5-C6 -72°; C2-C3-C9-F10 -122° | 0.00
2: C2-C3-C4-C5 -112°; C3-C4-C5-C6 167°; C2-C3-C9-F10 -10° | 0.16
3: C2-C3-C4-C5 -94°; C3-C4-C5-C6 -74°; C2-C3-C9-F10 117° | 0.25
4: C2-C3-C4-C5 64°; C3-C4-C5-C6 171°; C2-C3-C9-F10 121° | 0.37
5: C2-C3-C4-C5 77°; C3-C4-C5-C6 49°; C2-C3-C9-F10 -125° | 0.57

## O=C=C(CC1CCC1)C(F)F

1: C2-C3-C4-C5 88°; C3-C4-C5-C6 -68°; C2-C3-C9-F10 122° | 0.00
2: C2-C3-C4-C5 110°; C3-C4-C5-C6 -168°; C2-C3-C9-F10 129° | 0.01
3: C2-C3-C4-C5 97°; C3-C4-C5-C6 -73°; C2-C3-C9-F10 -121° | 0.67
4: C2-C3-C4-C5 98°; C3-C4-C5-C6 -66°; C2-C3-C9-F10 7° | 0.68
5: C2-C3-C4-C5 -62°; C3-C4-C5-C6 -66°; C2-C3-C9-F10 121° | 0.77